## Bond dissociation enthalpies, calculated (gas phase, 298.15 K, some bonds left out, from a machine-learned potential, ±2 kJ/mol)

### CC(C)n1ccc(F)n1

| bond | radicals formed | bond dissociation enthalpy (kJ/mol) |
| --- | --- | --- |
| C-C | [CH3] (methyl radical) + C[CH]n1ccc(F)n1 | 351.1 |
| C-N | C[CH]C (isopropyl radical) + FC1=N[N]C=C1 | 390.9 |
| C-F | CC(C)n1cc[c]n1 + [F] (fluorine atom) | 542.1 |
| C-H | [CH2]C(C)n1ccc(F)n1 + [H] (hydrogen atom) | 432.2 |
| C-H | C[C](C)n1ccc(F)n1 + [H] (hydrogen atom) | 386.1 |
| C-H | CC(C)n1[c]cc(F)n1 + [H] (hydrogen atom) | 498.7 |
| C-H | CC(C)n1c[c]c(F)n1 + [H] (hydrogen atom) | 510.9 |

### COOc1ncccc1C(N)=O

| bond | radicals formed | bond dissociation enthalpy (kJ/mol) |
| --- | --- | --- |
| C-O | [CH3] (methyl radical) + NC(=O)c1cccnc1O[O] | 305.2 |
| O-O | C[O] (methoxy radical) + NC(=O)c1cccnc1[O] | 81.0 |
| C-O | CO[O] + NC(=O)c1[c]nccc1 | 334.3 |
| C-C | COOc1[c]cccn1 + N[C]=O | 428.5 |
| C-N | COOc1ncccc1[C]=O + [NH2] (amino radical) | 425.2 |
| C-H | COOc1n[c]ccc1C(N)=O + [H] (hydrogen atom) | 453.6 |
| C-H | COOc1nc[c]cc1C(N)=O + [H] (hydrogen atom) | 480.3 |
| C-H | COOc1ncc[c]c1C(N)=O + [H] (hydrogen atom) | 482.2 |
| N-H | COOc1ncccc1C([NH])=O + [H] (hydrogen atom) | 480.6 |

### OC=Cc1ccco1

| bond | radicals formed | bond dissociation enthalpy (kJ/mol) |
| --- | --- | --- |
| C-O | [OH] (hydroxyl radical) + [CH]=Cc1ccco1 | 475.9 |
| C-C | [CH]=CO + [c]1ccco1 | 546.0 |
| O-H | [O]C=Cc1ccco1 + [H] (hydrogen atom) | 319.8 |
| C-H | O[C]=Cc1ccco1 + [H] (hydrogen atom) | 471.4 |
| C-H | OC=[C]c1ccco1 + [H] (hydrogen atom) | 449.2 |
| C-H | OC=Cc1[c]cco1 + [H] (hydrogen atom) | 503.8 |
| C-H | OC=Cc1c[c]co1 + [H] (hydrogen atom) | 502.3 |
| C-H | OC=Cc1cc[c]o1 + [H] (hydrogen atom) | 503.8 |

### CC(=O)C1CCC(O)C1

| bond | radicals formed | bond dissociation enthalpy (kJ/mol) |
| --- | --- | --- |
| C-C | [CH3] (methyl radical) + O=[C]C1CCC(O)C1 | 360.8 |
| C-C | C[C]=O (acetyl radical) + OC1C[CH]CC1 | 346.4 |
| C-O | CC(=O)C1C[CH]CC1 + [OH] (hydroxyl radical) | 401.1 |
| C-H | [CH2]C(=O)C1CCC(O)C1 + [H] (hydrogen atom) | 402.4 |
| C-H | CC(=O)[C]1CCC(O)C1 + [H] (hydrogen atom) | 370.9 |
| C-H | CC(=O)C1[CH]CC(O)C1 + [H] (hydrogen atom) | 403.8 |
| C-H | CC(=O)C1C[CH]C(O)C1 + [H] (hydrogen atom) | 409.7 |
| C-H | CC(=O)C1CC[C](O)C1 + [H] (hydrogen atom) | 403.9 |
| O-H | CC(=O)C1CCC([O])C1 + [H] (hydrogen atom) | 446.2 |
| C-H | CC(=O)C1[CH]C(O)CC1 + [H] (hydrogen atom) | 416.2 |